Calculated effects of one substituent (isolated molecules, 298.15 K, machine-learned potential, ±2 kJ/mol)

Bond dissociation enthalpy

substituent,molecule,product,bond dissociation enthalpy (kJ/mol)
H,O=CCC(=O)O,O=C[CH]C(=O)O + [H],380.6
oxiranyl,O=C(O)CC(=O)C1CO1,O=C(O)[CH]C(=O)C1CO1 + [H],381.4
aminomethyl,NCC(=O)CC(=O)O,NCC(=O)[CH]C(=O)O + [H],385.9
propargyl,C#CCC(=O)CC(=O)O,C#CCC(=O)[CH]C(=O)O + [H],386.3
2-oxopropyl,CC(=O)CC(=O)CC(=O)O,CC(=O)CC(=O)[CH]C(=O)O + [H],386.4
formyl,O=CC(=O)CC(=O)O,O=CC(=O)[CH]C(=O)O + [H],388.0
difluoromethyl,O=C(O)CC(=O)C(F)F,O=C(O)[CH]C(=O)C(F)F + [H],388.1
amino,NC(=O)CC(=O)O,NC(=O)[CH]C(=O)O + [H],389.2

Deprotonation enthalpy

substituent,molecule,product,deprotonation enthalpy (kJ/mol)
dihydroxyboryl,O=P(O)(O)OP(=O)(O)OCB(O)O,O=P(O)(O)OP(=O)([O-])OCB(O)O,1270.7
trifluoromethoxy,O=P(O)(O)OP(=O)(O)OCOC(F)(F)F,O=P(O)(O)OP(=O)([O-])OCOC(F)(F)F,1270.9
nitro,O=[N+]([O-])COP(=O)(O)OP(=O)(O)O,O=[N+]([O-])COP(=O)([O-])OP(=O)(O)O,1271.4
bromo,O=P(O)(O)OP(=O)(O)OCBr,O=P(O)(O)OP(=O)([O-])OCBr,1275.2
methoxycarbonyl,COC(=O)COP(=O)(O)OP(=O)(O)O,COC(=O)COP(=O)([O-])OP(=O)(O)O,1285.1
mercapto,O=P(O)(O)OP(=O)(O)OCS,O=P(O)(O)OP(=O)([O-])OCS,1286.2
2-thienyl,O=P(O)(O)OP(=O)(O)OCc1cccs1,O=P(O)(O)OP(=O)([O-])OCc1cccs1,1296.2
aminomethyl,NCCOP(=O)(O)OP(=O)(O)O,NCCOP(=O)([O-])OP(=O)(O)O,1327.2